## Geometry and vibrations of N#C[C@@H]1C[C@H](Br)CCC1=O, C7H8BrNO (calculated, isolated molecules, Å, at the energy minimum)

18
N#C[C@@H]1C[C@H](Br)CCC1=O
C 0.339 1.396 0.235
C 0.493 0.723 -1.120
Br 1.952 1.178 1.324
C 0.367 -0.813 -1.101
H -1.765 1.219 0.450
C -0.841 -1.240 -0.252
H 1.429 1.015 -1.593
H 0.180 -1.172 -2.113
H -0.012 -0.958 1.684
C -0.891 -0.633 1.123
H -1.787 -0.982 1.629
H 0.278 2.471 0.094
N 2.496 -2.091 -0.264
H -0.322 1.094 -1.748
H -0.914 1.352 1.984
C 1.569 -1.499 -0.620
O -1.697 -1.953 -0.712
C -0.875 0.893 0.998

Frequencies (harmonic, cm-1): 61, 94, 113, 158, 179, 302, 319, 370, 404, 462, 506, 541, 578, 654, 747, 781, 841, 868, 945, 951, 1003, 1052, 1080, 1104, 1149, 1177, 1224, 1249, 1267, 1298, 1329, 1354, 1366, 1381, 1392, 1477, 1480, 1494, 1790, 2290, 3026, 3037, 3053, 3090, 3112, 3114, 3119, 3138
Zero-point energy: 3.814 eV
Entropy at 298.15 K (vibrations below 60 cm^-1 counted as 60): 409.1 J/(mol K)
Rotational constants (GHz): 1.512, 0.753, 0.610